Acidities (calculated, gas phase, 298.15 K, ±1.9 kJ/mol)

CC#CCC(=O)NO

ion formed        atom  deprotonation enthalpy (kJ/mol)
CC#CCC(=O)[N-]O   N     1436
CC#C[CH-]C(=O)NO  C     1469
CC#CCC(=O)N[O-]   O     1482

CC(=O)CCC(=O)NO

ion formed            atom  deprotonation enthalpy (kJ/mol)
CC(=O)CCC(=O)[N-]O    N     1423
CC(=O)[CH-]CC(=O)NO   C     1444
[CH2-]C(=O)CCC(=O)NO  C     1456
CC(=O)CCC(=O)N[O-]    O     1462
CC(=O)C[CH-]C(=O)NO   C     1492

CC(=O)NCC(=O)NO

ion formed            atom  deprotonation enthalpy (kJ/mol)
CC(=O)NCC(=O)[N-]O    N     1401
CC(=O)NCC(=O)N[O-]    O     1431
CC(=O)[N-]CC(=O)NO    N     1432
CC(=O)N[CH-]C(=O)NO   C     1483
[CH2-]C(=O)NCC(=O)NO  C     1501

CC(=O)NO

ion formed     atom  deprotonation enthalpy (kJ/mol)
CC(=O)[N-]O    N     1441
CC(=O)N[O-]    O     1487
[CH2-]C(=O)NO  C     1527

CC(C)CC(=O)NO

ion formed         atom  deprotonation enthalpy (kJ/mol)
CC(C)CC(=O)[N-]O   N     1433
CC(C)CC(=O)N[O-]   O     1480
CC(C)[CH-]C(=O)NO  C     1522

CCC(=O)NO

ion formed     atom  deprotonation enthalpy (kJ/mol)
CCC(=O)[N-]O   N     1438
CCC(=O)N[O-]   O     1484
C[CH-]C(=O)NO  C     1528

COC(=O)CC(=O)NO

ion formed           atom  deprotonation enthalpy (kJ/mol)
COC(=O)[CH-]C(=O)NO  C     1415
COC(=O)CC(=O)[N-]O   N     1423
COC(=O)CC(=O)N[O-]   O     1467

COCCC(=O)NO

ion formed       atom  deprotonation enthalpy (kJ/mol)
COCCC(=O)[N-]O   N     1435
COCCC(=O)N[O-]   O     1481
COC[CH-]C(=O)NO  C     1500